# Bond lengths and angles, calculated (isolated molecules, atoms numbered as in the SMILES, hydrogens last)

## C=C[C@]1([C@@H](Cc2ccccc2)OCN)CCCNC[C@@H]1NO

bond: length (Å)
C1=C2: 1.334
C2-C3: 1.520
C3-C4: 1.552
C4-C5: 1.534
C5-C6: 1.503
C6:C7: 1.394
C7:C8: 1.391
C8:C9: 1.391
C9:C10: 1.391
C10:C11: 1.391
C4-O12: 1.423
O12-C13: 1.432
C13-N14: 1.423
C3-C15: 1.542
C15-C16: 1.530
C16-C17: 1.524
C17-N18: 1.460
N18-C19: 1.455
C19-C20: 1.540
C20-N21: 1.469
N21-O22: 1.443
C20-C3: 1.551
C11:C6: 1.395
C1-H23: 1.081
C1-H24: 1.082
C2-H25: 1.085
C4-H26: 1.092
C5-H27: 1.090
C5-H28: 1.090
C7-H29: 1.082
C8-H30: 1.081
C9-H31: 1.081
C10-H32: 1.081
C11-H33: 1.083
C13-H34: 1.092
C13-H35: 1.091
N14-H36: 1.011
N14-H37: 1.011
C15-H38: 1.090
C15-H39: 1.092
C16-H40: 1.092
C16-H41: 1.091
C17-H42: 1.091
C17-H43: 1.099
N18-H44: 1.010
C19-H45: 1.088
C19-H46: 1.092
C20-H47: 1.092
N21-H48: 1.017
O22-H49: 0.959

angle: value (degrees)
C1-C2-C3: 127.3
C2-C3-C4: 109.1
C2-C3-C15: 107.9
C2-C3-C20: 109.9
C4-C3-C15: 108.4
C4-C3-C20: 110.5
C15-C3-C20: 111.0
C3-C4-C5: 114.4
C3-C4-O12: 108.1
C5-C4-O12: 109.4
C4-C5-C6: 111.2
C5-C6-C7: 120.9
C5-C6-C11: 120.4
C7-C6-C11: 118.6

## C=C[C@]1(C(F)(F)F)CCN[C@H]1[C@@H]([C@@H](O)C(=O)O)N(C)C

bond: length (Å)
C1=C2: 1.332
C2-C3: 1.506
C3-C4: 1.523
C4-F5: 1.347
C4-F6: 1.340
C4-F7: 1.339
C3-C8: 1.555
C8-C9: 1.547
C9-N10: 1.462
N10-C11: 1.457
C11-C12: 1.533
C12-C13: 1.537
C13-O14: 1.408
C13-C15: 1.511
C15=O16: 1.205
C15-O17: 1.339
C12-N18: 1.463
N18-C19: 1.457
N18-C20: 1.453
C11-C3: 1.574
C1-H21: 1.080
C1-H22: 1.079
C2-H23: 1.085
C8-H24: 1.087
C8-H25: 1.088
C9-H26: 1.090
C9-H27: 1.087
N10-H28: 1.012
C11-H29: 1.095
C12-H30: 1.091
C13-H31: 1.092
O14-H32: 0.966
O17-H33: 0.965
C19-H34: 1.085
C19-H35: 1.096
C19-H36: 1.090
C20-H37: 1.089
C20-H38: 1.097
C20-H39: 1.090

angle: value (degrees)
C1-C2-C3: 129.2
C2-C3-C4: 112.1
C2-C3-C8: 110.7
C2-C3-C11: 111.8
C4-C3-C8: 108.1
C4-C3-C11: 112.8
C8-C3-C11: 100.7
C3-C4-F5: 111.9
C3-C4-F6: 113.6
C3-C4-F7: 112.1
F5-C4-F6: 106.1
F5-C4-F7: 106.1
F6-C4-F7: 106.6
C3-C8-C9: 105.9

## C=C[C@]1(C(F)(F)F)CCS[C@](C#N)(P(C)C)C1

bond: length (Å)
C1=C2: 1.330
C2-C3: 1.518
C3-C4: 1.533
C4-F5: 1.340
C4-F6: 1.338
C4-F7: 1.335
C3-C8: 1.533
C8-C9: 1.522
C9-S10: 1.805
S10-C11: 1.817
C11-C12: 1.457
C12#N13: 1.159
C11-P14: 1.899
P14-C15: 1.835
P14-C16: 1.832
C11-C17: 1.539
C17-C3: 1.550
C1-H18: 1.080
C1-H19: 1.080
C2-H20: 1.084
C8-H21: 1.090
C8-H22: 1.091
C9-H23: 1.089
C9-H24: 1.087
C15-H25: 1.090
C15-H26: 1.090
C15-H27: 1.089
C16-H28: 1.088
C16-H29: 1.090
C16-H30: 1.090
C17-H31: 1.091
C17-H32: 1.092

angle: value (degrees)
C1-C2-C3: 126.5
C2-C3-C4: 105.1
C2-C3-C8: 111.7
C2-C3-C17: 105.0
C4-C3-C8: 110.1
C4-C3-C17: 111.9
C8-C3-C17: 112.5
C3-C4-F5: 111.4
C3-C4-F6: 111.0
C3-C4-F7: 113.5
F5-C4-F6: 107.1
F5-C4-F7: 107.0
F6-C4-F7: 106.6
C3-C8-C9: 115.5

## C=C[C@]1(C(F)(F)F)CCS[C@@](C#N)(P(C)C)C1

bond: length (Å)
C1=C2: 1.329
C2-C3: 1.517
C3-C4: 1.532
C4-F5: 1.342
C4-F6: 1.336
C4-F7: 1.338
C3-C8: 1.538
C8-C9: 1.518
C9-S10: 1.805
S10-C11: 1.818
C11-C12: 1.464
C12#N13: 1.158
C11-P14: 1.897
P14-C15: 1.832
P14-C16: 1.835
C11-C17: 1.540
C17-C3: 1.542
C1-H18: 1.080
C1-H19: 1.080
C2-H20: 1.084
C8-H21: 1.092
C8-H22: 1.090
C9-H23: 1.089
C9-H24: 1.091
C15-H25: 1.090
C15-H26: 1.089
C15-H27: 1.088
C16-H28: 1.088
C16-H29: 1.091
C16-H30: 1.088
C17-H31: 1.091
C17-H32: 1.090

angle: value (degrees)
C1-C2-C3: 126.2
C2-C3-C4: 106.9
C2-C3-C8: 109.5
C2-C3-C17: 114.2
C4-C3-C8: 107.3
C4-C3-C17: 106.5
C8-C3-C17: 112.0
C3-C4-F5: 112.1
C3-C4-F6: 112.0
C3-C4-F7: 111.5
F5-C4-F6: 106.7
F5-C4-F7: 106.8
F6-C4-F7: 107.4
C3-C8-C9: 112.3